## Heats of reaction, calculated (gas phase, 298.15 K, ±3 kJ/mol)

reaction,heat of reaction (kJ/mol),ΔG (kJ/mol)
C=C(C)CC=CC(F)F + [H][H] ⇌ CC(C)CC=CC(F)F,-120,-83
C=C(C)CC=CC(F)F + [H][H] ⇌ C=C(C)CCCC(F)F,-126,-88
C=C(C)CC=CC(F)F + C ⇌ C=CCC(=C)C + CC(F)F,9,1
C=C(C)CC=CC(F)F + Br ⇌ C=C(C)CC(Br)CC(F)F,-79,-32
C=C(C)CC=CC(F)F + Br ⇌ CC(C)(Br)CC=CC(F)F,-81,-33
C=C(C)CC=CC(F)F + Cl ⇌ CC(C)(Cl)CC=CC(F)F,-71,-24
C=C(C)CC=CC(F)F + ClCl ⇌ C=C(C)CC=CC(F)(F)Cl + Cl,-123,-119
C=C(C)CC=CC(F)F + ClCl ⇌ C=C(C)C(Cl)C=CC(F)F + Cl,-118,-115